Calculated bond strengths of CC(=O)CC(=O)C=CF (gas phase, 298.15 K, ±2 kJ/mol)

bond	radicals formed	bond dissociation enthalpy (kJ/mol)
C-F	[CH]=CC(=O)CC(C)=O + [F] (fluorine atom)	518.2
C-H	CC(=O)CC(=O)[C]=CF + [H] (hydrogen atom)	481.4
C-H	CC(=O)CC(=O)C=[C]F + [H] (hydrogen atom)	472.9
C-C	CC(=O)C[C]=O + [CH]=CF	420.3
C-H	[CH2]C(=O)CC(=O)C=CF + [H] (hydrogen atom)	402.1
C-H	CC(=O)[CH]C(=O)C=CF + [H] (hydrogen atom)	390.8
C-C	[CH3] (methyl radical) + O=[C]CC(=O)C=CF	361.8
C-C	[CH2]C(C)=O + O=[C]C=CF	324.0
C-C	C[C]=O (acetyl radical) + [CH2]C(=O)C=CF	322.7